# Reaction energies (computed, gas phase, 298.15 K, machine-learned potential, ±4 kJ/mol)

{"reaction": "FC(F)(F)CNc1ncc[nH]1 + C -> CC(F)(F)F + CNc1ncc[nH]1", "type": "exchange of groups with methane", "heat_of_reaction_kj_per_mol": 5, "gibbs_energy_of_reaction_kj_per_mol": -2}
{"reaction": "FC(F)(F)CNc1ncc[nH]1 + O[N+](=O)[O-] -> O=[N+]([O-])c1c[nH]c(NCC(F)(F)F)n1 + O", "type": "nitration of the aromatic ring with nitric acid", "heat_of_reaction_kj_per_mol": -119, "gibbs_energy_of_reaction_kj_per_mol": -112}
{"reaction": "FC(F)(F)CNc1ncc[nH]1 + ClCl -> FC(F)(F)C(Cl)Nc1ncc[nH]1 + Cl", "type": "chlorination of a saturated carbon", "heat_of_reaction_kj_per_mol": -110, "gibbs_energy_of_reaction_kj_per_mol": -107}
{"reaction": "FC(F)(F)CNc1ncc[nH]1 + C -> CCNc1ncc[nH]1 + FC(F)F", "type": "exchange of groups with methane", "heat_of_reaction_kj_per_mol": 32, "gibbs_energy_of_reaction_kj_per_mol": 24}
{"reaction": "FC(F)(F)CNc1ncc[nH]1 + ClCl -> FC(F)(F)CNc1nc(Cl)c[nH]1 + Cl", "type": "chlorination of the aromatic ring", "heat_of_reaction_kj_per_mol": -115, "gibbs_energy_of_reaction_kj_per_mol": -113}
{"reaction": "FC(F)(F)CNc1ncc[nH]1 + O[N+](=O)[O-] -> O=[N+]([O-])c1cnc(NCC(F)(F)F)[nH]1 + O", "type": "nitration of the aromatic ring with nitric acid", "heat_of_reaction_kj_per_mol": -123, "gibbs_energy_of_reaction_kj_per_mol": -116}
{"reaction": "FC(F)(F)CNc1ncc[nH]1 + ClCl -> FC(F)(F)CNc1ncc(Cl)[nH]1 + Cl", "type": "chlorination of the aromatic ring", "heat_of_reaction_kj_per_mol": -108, "gibbs_energy_of_reaction_kj_per_mol": -106}
{"reaction": "FC(F)(F)COc1cccc2c1CCCCC2 + C -> CCOc1cccc2c1CCCCC2 + FC(F)F", "type": "exchange of groups with methane", "heat_of_reaction_kj_per_mol": 19, "gibbs_energy_of_reaction_kj_per_mol": 11}
{"reaction": "FC(F)(F)COc1cccc2c1CCCCC2 + O[N+](=O)[O-] -> O=[N+]([O-])c1ccc2c(c1OCC(F)(F)F)CCCCC2 + O", "type": "nitration of the aromatic ring with nitric acid", "heat_of_reaction_kj_per_mol": -106, "gibbs_energy_of_reaction_kj_per_mol": -99}
{"reaction": "FC(F)(F)COc1cccc2c1CCCCC2 + C -> CC(F)(F)F + COc1cccc2c1CCCCC2", "type": "exchange of groups with methane", "heat_of_reaction_kj_per_mol": -2, "gibbs_energy_of_reaction_kj_per_mol": -9}
{"reaction": "FC(F)(F)COc1cccc2c1CCCCC2 + ClCl -> FC(F)(F)COc1cccc2c1CCCCC2Cl + Cl", "type": "chlorination of a saturated carbon", "heat_of_reaction_kj_per_mol": -119, "gibbs_energy_of_reaction_kj_per_mol": -115}
{"reaction": "FC(F)(F)COc1cccc2c1CCCCC2 + O[N+](=O)[O-] -> O=[N+]([O-])c1ccc(OCC(F)(F)F)c2c1CCCCC2 + O", "type": "nitration of the aromatic ring with nitric acid", "heat_of_reaction_kj_per_mol": -112, "gibbs_energy_of_reaction_kj_per_mol": -106}
{"reaction": "FC(F)(F)COc1cccc2c1CCCCC2 + ClCl -> FC(F)(F)COc1c(Cl)ccc2c1CCCCC2 + Cl", "type": "chlorination of the aromatic ring", "heat_of_reaction_kj_per_mol": -113, "gibbs_energy_of_reaction_kj_per_mol": -109}
{"reaction": "FC(F)(F)COc1cccc2c1CCCCC2 + ClCl -> FC(F)(F)COc1ccc(Cl)c2c1CCCCC2 + Cl", "type": "chlorination of the aromatic ring", "heat_of_reaction_kj_per_mol": -119, "gibbs_energy_of_reaction_kj_per_mol": -116}
{"reaction": "FC(F)(F)COc1cccc2c1CCCCC2 + ClCl -> FC(F)(F)C(Cl)Oc1cccc2c1CCCCC2 + Cl", "type": "chlorination of a saturated carbon", "heat_of_reaction_kj_per_mol": -115, "gibbs_energy_of_reaction_kj_per_mol": -111}